Calculated reaction enthalpies from bond strengths (gas phase, 298.15 K, bond dissociation enthalpies in kJ/mol, from a machine-learned potential, ±2 kJ/mol):

O=C(O)CC1=CC1F + Cl (hydrogen chloride) -> O=C(O)CC1=CC1Cl + F (hydrogen fluoride); broken C-F in O=C(O)CC1=CC1F 497.9, Cl-H in Cl (hydrogen chloride) 431.1; formed C-Cl in O=C(O)CC1=CC1Cl 370.1, F-H in F (hydrogen fluoride) 570.3; ΔH 929.0 - 940.4 = -11.4 kJ/mol

OC(=CC1CCC1)Cc1ccc(F)cc1 + C (methane) -> CC(O)=CC1CCC1 + Cc1ccc(F)cc1; broken C-C in OC(=CC1CCC1)Cc1ccc(F)cc1 375.0, C-H in C (methane) 438.0; formed C-C in CC(O)=CC1CCC1 427.3, C-H in Cc1ccc(F)cc1 375.1; ΔH 813.0 - 802.4 = 10.6 kJ/mol

NCC(=O)NCc1ccccc1 + Cl (hydrogen chloride) -> NCC(=O)NC(Cl)c1ccccc1 + [H][H] (hydrogen); broken C-H in NCC(=O)NCc1ccccc1 341.7, Cl-H in Cl (hydrogen chloride) 431.1; formed C-Cl in NCC(=O)NC(Cl)c1ccccc1 277.9, H-H in [H][H] (hydrogen) 435.4; ΔH 772.8 - 713.3 = 59.5 kJ/mol

O=Cc1ccc(C(F)(F)F)cn1 + CCl (chloromethane) -> CC(=O)c1ccc(C(F)(F)F)cn1 + Cl (hydrogen chloride); broken C-H in O=Cc1ccc(C(F)(F)F)cn1 392.5, C-Cl in CCl (chloromethane) 349.7; formed C-C in CC(=O)c1ccc(C(F)(F)F)cn1 373.8, H-Cl in Cl (hydrogen chloride) 431.1; ΔH 742.2 - 804.9 = -62.7 kJ/mol

NCc1ccnc(Cl)c1 + F (hydrogen fluoride) -> NCc1ccnc(F)c1 + Cl (hydrogen chloride); broken C-Cl in NCc1ccnc(Cl)c1 389.4, F-H in F (hydrogen fluoride) 570.3; formed C-F in NCc1ccnc(F)c1 529.1, Cl-H in Cl (hydrogen chloride) 431.1; ΔH 959.7 - 960.2 = -0.5 kJ/mol